Calculated conformers (gas phase, atoms numbered as in the SMILES, hydrogens last, machine-learned potential, ±0.4 kJ/mol):

CO/C=N\OC(=O)CCC(C)=O:

conformer	shape	energy above the lowest (kJ/mol)
1	C1-O2-C3-N4 -178°; C3-N4-O5-C6 172°; N4-O5-C6-O7 -2°; O5-C6-C8-C9 173°; C6-C8-C9-C10 -66°	0.0
2	C1-O2-C3-N4 -179°; C3-N4-O5-C6 170°; N4-O5-C6-O7 -4°; O5-C6-C8-C9 166°; C6-C8-C9-C10 -67°	0.2
3	C1-O2-C3-N4 9°; C3-N4-O5-C6 -173°; N4-O5-C6-O7 -177°; O5-C6-C8-C9 175°; C6-C8-C9-C10 -67°	2.8
4	C1-O2-C3-N4 -180°; C3-N4-O5-C6 179°; N4-O5-C6-O7 180°; O5-C6-C8-C9 180°; C6-C8-C9-C10 179°	5.1

NNc1ncnc2ncc(OC[C@@H]3CCCN3)cc12:

conformer	shape	energy above the lowest (kJ/mol)
1	H20-N1-N2-C3 -84°; N1-N2-C3-N4 12°; C9-C10-O11-C12 161°; C10-O11-C12-C13 96°; O11-C12-C13-C14 46°	0.0
2	H20-N1-N2-C3 -88°; N1-N2-C3-N4 11°; C9-C10-O11-C12 -180°; C10-O11-C12-C13 178°; O11-C12-C13-C14 57°	3.7
3	H20-N1-N2-C3 -24°; N1-N2-C3-N4 -11°; C9-C10-O11-C12 2°; C10-O11-C12-C13 179°; O11-C12-C13-C14 -178°	4.0
4	H20-N1-N2-C3 23°; N1-N2-C3-N4 11°; C9-C10-O11-C12 -180°; C10-O11-C12-C13 80°; O11-C12-C13-C14 175°	6.5
5	H20-N1-N2-C3 88°; N1-N2-C3-N4 -11°; C9-C10-O11-C12 -180°; C10-O11-C12-C13 178°; O11-C12-C13-C14 -173°	10.0

COC(=O)CC(=O)OCCO:

conformer	shape	energy above the lowest (kJ/mol)
1	C1-O2-C3-O4 0°; O2-C3-C5-C6 -179°; C3-C5-C6-O7 106°; C5-C6-O8-C9 167°; C6-O8-C9-C10 -75°; hydrogen bond O11-H···O4 2.06 Å	0.0
2	C1-O2-C3-O4 0°; O2-C3-C5-C6 -176°; C3-C5-C6-O7 105°; C5-C6-O8-C9 167°; C6-O8-C9-C10 -115°; hydrogen bond O11-H···O4 2.00 Å	2.3
3	C1-O2-C3-O4 1°; O2-C3-C5-C6 59°; C3-C5-C6-O7 -132°; C5-C6-O8-C9 -176°; C6-O8-C9-C10 179°	11.8
4	C1-O2-C3-O4 4°; O2-C3-C5-C6 79°; C3-C5-C6-O7 6°; C5-C6-O8-C9 177°; C6-O8-C9-C10 71°; hydrogen bond O11-H···O7 1.95 Å	12.5
5	C1-O2-C3-O4 4°; O2-C3-C5-C6 80°; C3-C5-C6-O7 3°; C5-C6-O8-C9 180°; C6-O8-C9-C10 179°	12.9

Cc1ccc(CCCCl)cc1:

conformer	shape	energy above the lowest (kJ/mol)
1	C4-C5-C6-C7 101°; C5-C6-C7-C8 -59°; C6-C7-C8-Cl9 -64°	0.0
2	C4-C5-C6-C7 86°; C5-C6-C7-C8 178°; C6-C7-C8-Cl9 64°	4.1
3	C4-C5-C6-C7 70°; C5-C6-C7-C8 62°; C6-C7-C8-Cl9 179°	4.3
4	C4-C5-C6-C7 -109°; C5-C6-C7-C8 62°; C6-C7-C8-Cl9 179°	4.3
5	C4-C5-C6-C7 88°; C5-C6-C7-C8 180°; C6-C7-C8-Cl9 -180°	5.6

N#C[C@@H]1C(=O)OC[C@@H]1CCO:

conformer	shape	energy above the lowest (kJ/mol)
1	C7-C8-C9-C10 175°; C8-C9-C10-O11 59°; C9-C10-O11-H20 66°	0.0
2	C7-C8-C9-C10 -178°; C8-C9-C10-O11 -55°; C9-C10-O11-H20 -178°	1.7
3	C7-C8-C9-C10 71°; C8-C9-C10-O11 -63°; C9-C10-O11-H20 -175°	4.0
4	C7-C8-C9-C10 68°; C8-C9-C10-O11 55°; C9-C10-O11-H20 173°	6.4
5	C7-C8-C9-C10 -49°; C8-C9-C10-O11 -59°; C9-C10-O11-H20 -65°	7.5

N#C[C@@H]1C(=O)OC[C@H]1CCO:

conformer	shape	energy above the lowest (kJ/mol)
1	C7-C8-C9-C10 -69°; C8-C9-C10-O11 63°; C9-C10-O11-H20 177°	0.0
2	C7-C8-C9-C10 173°; C8-C9-C10-O11 -76°; C9-C10-O11-H20 145°	0.5
3	C7-C8-C9-C10 176°; C8-C9-C10-O11 56°; C9-C10-O11-H20 -105°	0.6
4	C7-C8-C9-C10 52°; C8-C9-C10-O11 66°; C9-C10-O11-H20 -166°	4.1
5	C7-C8-C9-C10 -59°; C8-C9-C10-O11 -55°; C9-C10-O11-H20 -174°	5.0